Molecules relaxed and distorted: calculated positions (Å); atoms in the order of the SMILES, hydrogens last

**C#CCC/C(=N\O)C(=C)C**

1.24 eV higher:
atom	x (Å)	y (Å)	z (Å)
C1	2.80	1.63	-2.76
C2	1.93	1.49	-1.94
C3	0.87	1.28	-0.95
C4	0.32	-0.16	-1.01
C5	-0.73	-0.37	0.04
N6	-1.97	-0.08	-0.15
O7	-2.19	0.44	-1.43
C8	-0.25	-0.90	1.43
C9	0.86	-1.11	1.75
C10	-1.54	-1.07	2.34
H11	3.56	1.77	-3.49
H12	1.26	1.48	0.05
H13	0.06	1.98	-1.13
H14	-0.11	-0.33	-1.99
H15	1.14	-0.87	-0.87
H16	-3.14	0.58	-1.43
H17	1.70	-0.96	1.08
H18	1.09	-1.46	2.74
H19	-1.17	-1.47	3.29
H20	-2.06	-0.14	2.53
H21	-2.27	-1.76	1.93

Relaxed:
atom	x (Å)	y (Å)	z (Å)
C1	2.80	1.63	-2.76
C2	1.93	1.49	-1.94
C3	0.87	1.28	-0.95
C4	0.32	-0.16	-1.01
C5	-0.73	-0.37	0.04
N6	-1.97	-0.08	-0.15
O7	-2.19	0.44	-1.43
C8	-0.40	-0.87	1.39
C9	0.86	-1.11	1.75
C10	-1.54	-1.07	2.34
H11	3.56	1.77	-3.49
H12	1.26	1.48	0.05
H13	0.06	1.98	-1.13
H14	-0.11	-0.33	-1.99
H15	1.14	-0.87	-0.87
H16	-3.14	0.58	-1.43
H17	1.70	-0.96	1.08
H18	1.09	-1.46	2.74
H19	-1.17	-1.47	3.29
H20	-2.06	-0.14	2.53
H21	-2.27	-1.76	1.93

**CC#CCC(=O)C[C@H](O)c1ccccc1**

4.25 eV higher:
atom	x (Å)	y (Å)	z (Å)
C1	-3.17	-1.04	3.25
C2	-2.32	-1.82	2.37
C3	-1.70	-2.36	1.62
C4	-0.88	-3.24	0.52
C5	0.21	-2.42	0.01
O6	1.35	-3.05	-0.24
C7	0.26	-0.96	-0.22
C8	1.36	-0.42	-0.92
O9	2.50	-0.67	-0.27
C10	1.24	1.04	-1.19
C11	0.32	1.59	-2.20
C12	0.23	2.94	-2.34
C13	0.82	3.80	-1.63
C14	1.72	3.32	-0.54
C15	1.85	2.03	-0.36
H16	-2.61	-0.25	3.80
H17	-3.88	-0.34	2.84
H18	-3.50	-1.73	4.13
H19	-0.72	-4.18	0.97
H20	-1.64	-3.36	-0.41
H21	0.24	-0.62	0.93
H22	-0.81	-0.67	-0.73
H23	1.47	-0.82	-1.91
H24	2.71	-1.65	-0.16
H25	-0.18	0.78	-2.85
H26	-0.42	3.26	-3.16
H27	0.64	4.84	-1.74
H28	2.15	4.01	0.11
H29	2.42	1.68	0.43

Relaxed:
atom	x (Å)	y (Å)	z (Å)
C1	-3.09	-0.98	3.31
C2	-2.35	-1.76	2.31
C3	-1.74	-2.40	1.50
C4	-0.98	-3.16	0.51
C5	0.29	-2.45	0.04
O6	1.29	-3.09	-0.20
C7	0.22	-0.96	-0.16
C8	1.41	-0.40	-0.94
O9	2.61	-0.62	-0.24
C10	1.23	1.08	-1.17
C11	0.38	1.52	-2.18
C12	0.17	2.88	-2.38
C13	0.81	3.81	-1.56
C14	1.66	3.37	-0.56
C15	1.88	2.01	-0.36
H16	-2.45	-0.24	3.77
H17	-3.93	-0.47	2.85
H18	-3.48	-1.63	4.09
H19	-0.68	-4.13	0.90
H20	-1.59	-3.33	-0.38
H21	0.18	-0.49	0.82
H22	-0.73	-0.71	-0.65
H23	1.45	-0.91	-1.92
H24	2.69	-1.58	-0.15
H25	-0.11	0.80	-2.83
H26	-0.49	3.21	-3.17
H27	0.64	4.87	-1.71
H28	2.17	4.09	0.07
H29	2.55	1.66	0.41

**NC(=O)/C=C/C1CC1**

Relaxed:
atom	x (Å)	y (Å)	z (Å)
N1	-0.83	-0.38	3.16
C2	-0.91	-0.98	1.94
O3	-1.59	-1.97	1.75
C4	-0.13	-0.30	0.87
C5	-0.09	-0.80	-0.36
C6	0.60	-0.23	-1.52
C7	-0.05	0.92	-2.27
C8	1.22	1.14	-1.49
H9	-1.25	-0.87	3.94
H10	-0.15	0.32	3.35
H11	0.42	0.60	1.13
H12	-0.66	-1.72	-0.52
H13	1.09	-0.96	-2.16
H14	0.00	0.92	-3.35
H15	-0.96	1.31	-1.85
H16	1.15	1.71	-0.58
H17	2.13	1.28	-2.05

1.19 eV higher:
atom	x (Å)	y (Å)	z (Å)
N1	-0.83	-0.38	3.16
C2	-0.91	-0.98	1.94
O3	-1.59	-1.97	1.75
C4	-0.13	-0.30	0.87
C5	-0.09	-0.80	-0.36
C6	0.60	-0.23	-1.52
C7	-0.05	0.92	-2.27
C8	1.22	1.14	-1.49
H9	-1.37	-1.01	4.17
H10	-0.15	0.32	3.35
H11	0.42	0.60	1.13
H12	-0.66	-1.72	-0.52
H13	1.09	-0.96	-2.16
H14	0.00	0.92	-3.35
H15	-0.96	1.31	-1.85
H16	1.15	1.71	-0.58
H17	2.13	1.28	-2.05

**CC(C)/C=C\C=C\Oc1ccccc1**

11.76 eV higher:
atom	x (Å)	y (Å)	z (Å)
C1	-2.62	-3.21	-2.68
C2	-2.22	-2.30	-1.38
C3	-3.44	-2.66	-0.42
C4	-2.20	-1.00	-1.79
C5	-1.21	0.00	-1.32
C6	-0.22	-0.30	-0.62
C7	0.56	0.71	-0.34
O8	1.91	0.49	0.49
C9	2.39	1.49	1.19
C10	3.77	1.33	1.61
C11	4.32	2.28	2.29
C12	3.52	3.43	2.71
C13	2.11	3.50	2.53
C14	1.42	2.55	1.67
H15	-2.44	-4.36	-2.30
H16	-3.20	-3.07	-3.10
H17	-1.62	-3.09	-3.38
H18	-1.45	-2.71	-0.74
H19	-4.38	-2.43	-0.91
H20	-3.23	-1.88	0.48
H21	-3.49	-3.73	-0.22
H22	-3.11	-0.63	-2.37
H23	-1.43	0.81	-1.92
H24	0.00	-1.23	-0.16
H25	0.62	1.82	-0.78
H26	4.36	0.66	1.12
H27	5.24	2.44	2.58
H28	3.97	4.35	3.33
H29	1.64	4.34	2.85
H30	0.54	2.59	1.52

Relaxed:
atom	x (Å)	y (Å)	z (Å)
C1	-2.40	-3.31	-2.59
C2	-2.27	-2.41	-1.36
C3	-3.45	-2.64	-0.41
C4	-2.21	-0.98	-1.78
C5	-1.28	-0.07	-1.44
C6	-0.14	-0.29	-0.57
C7	0.72	0.69	-0.28
O8	1.84	0.45	0.46
C9	2.33	1.49	1.21
C10	3.69	1.45	1.50
C11	4.25	2.46	2.27
C12	3.47	3.51	2.74
C13	2.11	3.54	2.44
C14	1.53	2.53	1.68
H15	-2.45	-4.36	-2.30
H16	-3.31	-3.07	-3.14
H17	-1.56	-3.18	-3.26
H18	-1.35	-2.68	-0.84
H19	-4.38	-2.36	-0.90
H20	-3.34	-2.03	0.49
H21	-3.52	-3.68	-0.12
H22	-3.02	-0.65	-2.43
H23	-1.38	0.94	-1.83
H24	0.03	-1.27	-0.14
H25	0.62	1.70	-0.67
H26	4.29	0.64	1.12
H27	5.31	2.43	2.50
H28	3.91	4.30	3.34
H29	1.49	4.34	2.81
H30	0.47	2.53	1.48